**Electron affinities of radicals, computed (gas phase, 298.15 K, from a machine-learned potential, ±0.6 kcal/mol)**

radical: anion | electron affinity (kcal/mol)
- Nc1cc(O)ccc1[C](Br)C=O: Nc1cc(O)ccc1[C-](Br)C=O | 55.7
- [NH]c1cc(O)ncn1: [NH-]c1cc(O)ncn1 | 61.6
- Nc1cc([O])ncn1: Nc1cc([O-])ncn1 | 75.0
- [NH]c1cc(OC=Nc2ccccc2)c(S)c(OCB(O)O)c1F: [NH-]c1cc(OC=Nc2ccccc2)c(S)c(OCB(O)O)c1F | 57.7
- Nc1cc(OC=Nc2ccccc2)c([S])c(OCB(O)O)c1F: Nc1cc(OC=Nc2ccccc2)c([S-])c(OCB(O)O)c1F | 69.0
- Nc1cc(OC=Nc2ccccc2)c(S)c(OCB([O])O)c1F: Nc1cc(OC=Nc2ccccc2)c(S)c(OCB([O-])O)c1F | 77.0
- [NH]c1cc(S(=O)(=O)c2cc(Br)cc(C(F)(F)F)c2Cl)on1: [NH-]c1cc(S(=O)(=O)c2cc(Br)cc(C(F)(F)F)c2Cl)on1 | 64.9
- [NH]c1cc(S)nc(C(F)F)n1: [NH-]c1cc(S)nc(C(F)F)n1 | 73.5
- Nc1cc([S])nc(C(F)F)n1: Nc1cc([S-])nc(C(F)F)n1 | 74.0
- [NH]c1cc([N+](=O)[O-])c2oc(O)nc2c1: [NH-]c1cc([N+](=O)[O-])c2oc(O)nc2c1 | 53.8
- Nc1cc([N+](=O)[O-])c2oc([O])nc2c1: Nc1cc([N+](=O)[O-])c2oc([O-])nc2c1 | 80.9
- [NH]c1cc[nH]c1NC(=O)Nc1c(C=NO)cnc2sccc12: [NH-]c1cc[nH]c1NC(=O)Nc1c(C=NO)cnc2sccc12 | 28.8
- NC1=C(NC(=O)Nc2c(C=NO)cnc3sccc23)[N]C=C1: Nc1cc[n-]c1NC(=O)Nc1c(C=NO)cnc2sccc12 | 57.8
- Nc1cc[nH]c1[N]C(=O)Nc1c(C=NO)cnc2sccc12: Nc1cc[nH]c1[N-]C(=O)Nc1c(C=NO)cnc2sccc12 | 55.0
- Nc1cc[nH]c1NC(=O)[N]c1c(C=NO)cnc2sccc12: Nc1cc[nH]c1NC(=O)[N-]c1c(C=NO)cnc2sccc12 | 71.9
- [NH]c1ccc(CCO)cc1N: [NH-]c1ccc(CCO)cc1N | 37.3
- Nc1ccc(CC[O])cc1N: Nc1ccc(CC[O-])cc1N | 46.7
- [NH]c1cc(CCO)ccc1N: [NH-]c1cc(CCO)ccc1N | 38.7